**Computed molecules in contact (gas phase, best geometry found, against the relaxed molecules far apart, machine-learned potential, ±0.4 kJ/mol)**

| pair | energy gained on contact (kJ/mol) | closest contact |
| --- | --- | --- |
| CC1=NNCC1 with C (methane) | 8 | H···H 2.72 Å |